Conformers (computed, gas phase, atoms numbered as in the SMILES, hydrogens last, ±0.4 kJ/mol)

**CN(Cc1ccncc1)C(=O)CS(C)(=O)=O**

conformer,shape,ΔE (kJ/mol)
1,C1-N2-C3-C4 98°; N2-C3-C4-C5 -8°; C1-N2-C10-O11 2°; N2-C10-C12-S13 -96°; C10-C12-S13-C14 -64°,0.00
2,C1-N2-C3-C4 78°; N2-C3-C4-C5 83°; C1-N2-C10-O11 -168°; N2-C10-C12-S13 -90°; C10-C12-S13-C14 -60°,1.72
3,C1-N2-C3-C4 80°; N2-C3-C4-C5 84°; C1-N2-C10-O11 -169°; N2-C10-C12-S13 -89°; C10-C12-S13-C14 -56°,1.79
4,C1-N2-C3-C4 71°; N2-C3-C4-C5 -120°; C1-N2-C10-O11 -177°; N2-C10-C12-S13 92°; C10-C12-S13-C14 62°,1.92
5,C1-N2-C3-C4 82°; N2-C3-C4-C5 -91°; C1-N2-C10-O11 -171°; N2-C10-C12-S13 -88°; C10-C12-S13-C14 -55°,1.97

**CO[C@@H]1CC[C@@H](Oc2ccccc2C(N)=O)[C@@H]1C**

conformer,shape,ΔE (kJ/mol)
1,C1-O2-C3-C4 -79°; C5-C6-O7-C8 -77°; C6-O7-C8-C9 6°; C12-C13-C14-N15 -175°; C13-C14-N15-H32 -179°,0.00
2,C1-O2-C3-C4 -71°; C5-C6-O7-C8 -177°; C6-O7-C8-C9 14°; C12-C13-C14-N15 -180°; C13-C14-N15-H32 -177°,5.42
3,C1-O2-C3-C4 -80°; C5-C6-O7-C8 177°; C6-O7-C8-C9 61°; C12-C13-C14-N15 173°; C13-C14-N15-H32 -5°,6.59
4,C1-O2-C3-C4 -79°; C5-C6-O7-C8 175°; C6-O7-C8-C9 46°; C12-C13-C14-N15 175°; C13-C14-N15-H32 -175°,6.82

**CO[C@@H]1CC[C@@H](Oc2ccccc2C(N)=O)[C@H]1C**

conformer,shape,ΔE (kJ/mol)
1,C1-O2-C3-C4 -71°; C5-C6-O7-C8 -76°; C6-O7-C8-C9 -4°; C12-C13-C14-N15 179°; C13-C14-N15-H32 4°,0.00
2,C1-O2-C3-C4 -80°; C5-C6-O7-C8 -172°; C6-O7-C8-C9 9°; C12-C13-C14-N15 180°; C13-C14-N15-H32 -178°,1.98
3,C1-O2-C3-C4 -167°; C5-C6-O7-C8 -173°; C6-O7-C8-C9 10°; C12-C13-C14-N15 178°; C13-C14-N15-H32 -1°,3.90
4,C1-O2-C3-C4 -170°; C5-C6-O7-C8 -76°; C6-O7-C8-C9 -3°; C12-C13-C14-N15 170°; C13-C14-N15-H32 5°,6.05

**CO[C@@H]1CC[C@H](Oc2ccccc2C(N)=O)[C@@H]1C**

conformer,shape,ΔE (kJ/mol)
1,C1-O2-C3-C4 -79°; C5-C6-O7-C8 71°; C6-O7-C8-C9 8°; C12-C13-C14-N15 -161°; C13-C14-N15-H32 -7°; hydrogen bond N15-H···O2 2.14 Å,0.00
2,C1-O2-C3-C4 -77°; C5-C6-O7-C8 76°; C6-O7-C8-C9 54°; C12-C13-C14-N15 180°; C13-C14-N15-H32 -178°; hydrogen bond N15-H···O2 2.15 Å,6.80
3,C1-O2-C3-C4 -146°; C5-C6-O7-C8 78°; C6-O7-C8-C9 60°; C12-C13-C14-N15 168°; C13-C14-N15-H32 179°; hydrogen bond N15-H···O2 2.17 Å,10.19

**CO[C@@H]1CC[C@H](Oc2ccccc2C(N)=O)[C@H]1C**

conformer,shape,ΔE (kJ/mol)
1,C1-O2-C3-C4 -165°; C5-C6-O7-C8 74°; C6-O7-C8-C9 12°; C12-C13-C14-N15 -170°; C13-C14-N15-H32 0°; hydrogen bond N15-H···O2 2.19 Å,0.00
2,C1-O2-C3-C4 -79°; C5-C6-O7-C8 69°; C6-O7-C8-C9 10°; C12-C13-C14-N15 -162°; C13-C14-N15-H32 -7°; hydrogen bond N15-H···O2 2.17 Å,0.53
3,C1-O2-C3-C4 -72°; C5-C6-O7-C8 80°; C6-O7-C8-C9 -11°; C12-C13-C14-N15 -180°; C13-C14-N15-H32 180°,6.02
4,C1-O2-C3-C4 -174°; C5-C6-O7-C8 81°; C6-O7-C8-C9 -3°; C12-C13-C14-N15 -179°; C13-C14-N15-H32 179°,8.73
5,C1-O2-C3-C4 -72°; C5-C6-O7-C8 64°; C6-O7-C8-C9 61°; C12-C13-C14-N15 171°; C13-C14-N15-H32 -177°,11.92

**C#CC[C@@H](Nc1ccc(Cl)cc1)C(=O)O**

conformer,shape,ΔE (kJ/mol)
1,C2-C3-C4-N5 -62°; C3-C4-N5-C6 -59°; C4-N5-C6-C7 157°; C3-C4-C13-O14 -112°; C4-C13-O15-H25 -177°,0.00
2,C2-C3-C4-N5 -59°; C3-C4-N5-C6 -175°; C4-N5-C6-C7 -160°; C3-C4-C13-O14 -105°; C4-C13-O15-H25 -178°,0.31
3,C2-C3-C4-N5 -52°; C3-C4-N5-C6 -80°; C4-N5-C6-C7 123°; C3-C4-C13-O14 38°; C4-C13-O15-H25 4°,2.66
4,C2-C3-C4-N5 65°; C3-C4-N5-C6 -122°; C4-N5-C6-C7 -143°; C3-C4-C13-O14 -113°; C4-C13-O15-H25 -179°; hydrogen bond N5-H···O14 2.19 Å,3.72
5,C2-C3-C4-N5 65°; C3-C4-N5-C6 -178°; C4-N5-C6-C7 -163°; C3-C4-C13-O14 -87°; C4-C13-O15-H25 -177°,6.16